Conformers (calculated, gas phase, atoms numbered as in the SMILES, hydrogens last, from a machine-learned potential, ±0.4 kJ/mol):

**COC[C@@H]1COC(=O)[C@@H]1[C@@H]1CO1**

conformer,shape,ΔE (kJ/mol)
1,C1-O2-C3-C4 180°; O2-C3-C4-C5 180°; C7-C9-C10-C11 22°,0.0
2,C1-O2-C3-C4 177°; O2-C3-C4-C5 -62°; C7-C9-C10-C11 22°,2.8
3,C1-O2-C3-C4 178°; O2-C3-C4-C5 -65°; C7-C9-C10-C11 24°,3.8
4,C1-O2-C3-C4 78°; O2-C3-C4-C5 176°; C7-C9-C10-C11 23°,6.2
5,C1-O2-C3-C4 -167°; O2-C3-C4-C5 -170°; C7-C9-C10-C11 26°,6.6

**COC[C@@H]1COC(=O)[C@@H]1[C@H]1CO1**

conformer,shape,ΔE (kJ/mol)
1,C1-O2-C3-C4 179°; O2-C3-C4-C5 56°; C7-C9-C10-C11 102°,0.0
2,C1-O2-C3-C4 180°; O2-C3-C4-C5 -63°; C7-C9-C10-C11 104°,1.0
3,C1-O2-C3-C4 -180°; O2-C3-C4-C5 -60°; C7-C9-C10-C11 96°,2.9
4,C1-O2-C3-C4 165°; O2-C3-C4-C5 48°; C7-C9-C10-C11 95°,3.7
5,C1-O2-C3-C4 -82°; O2-C3-C4-C5 -62°; C7-C9-C10-C11 104°,7.2

**COC[C@@H]1COC(=O)[C@H]1[C@@H]1CO1**

conformer,shape,ΔE (kJ/mol)
1,C1-O2-C3-C4 174°; O2-C3-C4-C5 58°; C7-C9-C10-C11 -97°,0.0
2,C1-O2-C3-C4 -179°; O2-C3-C4-C5 -59°; C7-C9-C10-C11 -93°,0.7
3,C1-O2-C3-C4 177°; O2-C3-C4-C5 -65°; C7-C9-C10-C11 158°,4.1
4,C1-O2-C3-C4 179°; O2-C3-C4-C5 -64°; C7-C9-C10-C11 -94°,5.7

**CN(C)CS(=O)(=O)NCc1ccccc1**

conformer,shape,ΔE (kJ/mol)
1,C1-N2-C4-S5 75°; N2-C4-S5-O6 81°; C4-S5-N8-C9 97°; S5-N8-C9-C10 -73°; N8-C9-C10-C11 -68°,0.0
2,C1-N2-C4-S5 -66°; N2-C4-S5-O6 -168°; C4-S5-N8-C9 95°; S5-N8-C9-C10 -76°; N8-C9-C10-C11 -72°,1.4
3,C1-N2-C4-S5 89°; N2-C4-S5-O6 172°; C4-S5-N8-C9 -98°; S5-N8-C9-C10 171°; N8-C9-C10-C11 -64°,4.7
4,C1-N2-C4-S5 -61°; N2-C4-S5-O6 -56°; C4-S5-N8-C9 81°; S5-N8-C9-C10 -69°; N8-C9-C10-C11 106°,5.0
5,C1-N2-C4-S5 -73°; N2-C4-S5-O6 -77°; C4-S5-N8-C9 -98°; S5-N8-C9-C10 176°; N8-C9-C10-C11 -60°,8.1